Enthalpies of isomers of C9H12O2 (computed, gas phase, 298.15 K, ±0.009 eV):

isomer: enthalpy above the lowest of these (eV)
C=C/C=C/[C@@H]1C[C@@H]1C(=O)OC: 0.000
C=C/C=C/[C@@H]1C[C@H]1C(=O)OC: 0.006
C=C/C=C\[C@@H]1C[C@@H]1C(=O)OC: 0.066
C=C/C=C\[C@@H]1C[C@H]1C(=O)OC: 0.071